Computed reaction enthalpies from bond strengths (gas phase, 298.15 K, bond dissociation enthalpies in kJ/mol, ±2 kJ/mol):

NC1CCC(C2CC2)C1 + O (water) → NC1CCC(O)C1 + C1CC1 (cyclopropane): ΔH 39.7 kJ/mol
  broken: C-C in NC1CCC(C2CC2)C1 399.0, O-H in O (water) 496.4
  formed: C-O in NC1CCC(O)C1 401.0, C-H in C1CC1 (cyclopropane) 454.7

NCC1CCC(Br)C1 + OO (hydrogen peroxide) → OC1CCC(Br)C1 + NCO: ΔH -235.3 kJ/mol
  broken: C-C in NCC1CCC(Br)C1 332.2, O-O in OO (hydrogen peroxide) 209.5
  formed: C-O in OC1CCC(Br)C1 390.4, C-O in NCO 386.6

NCC1CCC(CN)C1 + N (ammonia) → NCC1CCC(N)C1 + CN (methylamine): ΔH 40.5 kJ/mol
  broken: C-C in NCC1CCC(CN)C1 329.8, N-H in N (ammonia) 448.6
  formed: C-N in NCC1CCC(N)C1 350.1, C-H in CN (methylamine) 387.8